## Enthalpies of isomers (computed, isolated molecules, 298.15 K, ±1.2 kJ/mol)

### C8H13N7O2

isomer,ΔH relative to the lowest isomer listed (kJ/mol)
CC(=O)[C@H]1CN(/C=N/O)c2[nH]nnc2[C@@H]1NN,0.0
CC(=O)[C@H]1CN(/C=N/O)c2[nH]nnc2[C@H]1NN,6.9
CC(=O)[C@H]1CN(/C=N\O)c2[nH]nnc2[C@@H]1NN,16.4
CC(=O)[C@H]1CN(/C=N\O)c2[nH]nnc2[C@H]1NN,21.2

### C4H3ClN2O

isomer,ΔH relative to the lowest isomer listed (kJ/mol)
Oc1cnc(Cl)cn1,0.0
O=Cc1nc(Cl)c[nH]1,11.0
O=Cc1c[nH]c(Cl)n1,18.1
O=Cc1cc(Cl)n[nH]1,67.0
O=Cc1cc(Cl)[nH]n1,72.5
N#C[C@H]1NC(=O)[C@@H]1Cl,74.0
N#CC[C@](O)(Cl)C#N,77.0
N#CC(O)(C#N)CCl,105.6

### C16H20O2

isomer,ΔH relative to the lowest isomer listed (kJ/mol)
C=C[C@H](CC(C)=O)OC/C=C/Cc1ccccc1,0.0
C=C[C@H](CC(C)=O)OC/C=C\Cc1ccccc1,5.4